**Bond strengths of CC#CCC(O)C#N, computed (isolated molecules, 298.15 K, machine-learned potential, ±1.9 kJ/mol)**

| bond | radicals formed | bond dissociation enthalpy (kJ/mol) |
| --- | --- | --- |
| C-C | [CH3] + [C]#CCC(O)C#N | 530 |
| C-C | [C]#CC + [CH2]C(O)C#N | 530 |
| C-C | [CH2]C#CC + N#C[CH]O | 283 |
| C-O | CC#CC[CH]C#N + [OH] | 363 |
| C-C | CC#CC[CH]O + [C]#N | 475 |
| C-H | [CH2]C#CCC(O)C#N + [H] | 384 |
| C-H | CC#C[CH]C(O)C#N + [H] | 381 |
| C-H | CC#CC[C](O)C#N + [H] | 365 |
| O-H | CC#CCC([O])C#N + [H] | 458 |